## Reaction thermochemistry (computed, isolated molecules, 298.15 K, ±0.03 eV)

reaction: type; heat of reaction (eV)
CC(=O)OCCc1cccc(-c2ccccc2)c1 + chlorine (ClCl) → CC(=O)OC(Cl)Cc1cccc(-c2ccccc2)c1 + hydrogen chloride (Cl): chlorination of a saturated carbon; -1.348
CC(=O)OCCc1cccc(-c2ccccc2)c1 + chlorine (ClCl) → CC(=O)OCCc1ccc(Cl)c(-c2ccccc2)c1 + hydrogen chloride (Cl): chlorination of the aromatic ring; -1.220
CC(=O)OCCc1cccc(-c2ccccc2)c1 + water (O) → acetic acid (CC(=O)O) + OCCc1cccc(-c2ccccc2)c1: hydrolysis of the C(=O)-O bond; 0.154
CC(=O)OCCc1cccc(-c2ccccc2)c1 + nitric acid (O[N+](=O)[O-]) → CC(=O)OCCc1cccc(-c2ccccc2[N+](=O)[O-])c1 + water (O): nitration of the aromatic ring with nitric acid; -1.180
CC(CC[N+](=O)[O-])OO + methane (C) → CC(C)OO + CC[N+](=O)[O-]: exchange of groups with methane; 0.180
CC(CC[N+](=O)[O-])OO → CC(=O)CC[N+](=O)[O-] + water (O): loss of water from the hydroperoxide; -2.642
CC(CC[N+](=O)[O-])OO + hydrogen ([H][H]) → CC(O)CC[N+](=O)[O-] + water (O): reduction of the hydroperoxide with hydrogen; -3.249
CC(CC[N+](=O)[O-])OO + chlorine (ClCl) → O=[N+]([O-])CCC(CCl)OO + hydrogen chloride (Cl): chlorination of a saturated carbon; -1.133